Conformers (computed, gas phase, atoms numbered as in the SMILES, hydrogens last, ±0.1 kcal/mol)

COC(=O)[C@H]1[C@@H](NCc2ccccc2)SCN1CCO

conformer: shape, ΔE (kcal/mol)
- 1: C1-O2-C3-O4 2°; O2-C3-C5-C6 123°; C5-C6-N7-C8 -171°; C6-N7-C8-C9 -177°; N7-C8-C9-C10 106°; hydrogen bond N7-H···O4 2.28 Å; hydrogen bond O20-H···N17 2.29 Å, 0.00
- 2: C1-O2-C3-O4 5°; O2-C3-C5-C6 70°; C5-C6-N7-C8 180°; C6-N7-C8-C9 -176°; N7-C8-C9-C10 112°, 1.95
- 3: C1-O2-C3-O4 0°; O2-C3-C5-C6 127°; C5-C6-N7-C8 -171°; C6-N7-C8-C9 179°; N7-C8-C9-C10 -52°; hydrogen bond N7-H···O4 2.27 Å, 3.01
- 4: C1-O2-C3-O4 5°; O2-C3-C5-C6 70°; C5-C6-N7-C8 -180°; C6-N7-C8-C9 -178°; N7-C8-C9-C10 123°, 3.26
- 5: C1-O2-C3-O4 4°; O2-C3-C5-C6 61°; C5-C6-N7-C8 -174°; C6-N7-C8-C9 -176°; N7-C8-C9-C10 116°, 3.47

COC(=O)[C@H]1[C@H](NN)[C@@]1(C)C#CS(C)(=O)=O

- 1: C1-O2-C3-O4 -3°; O2-C3-C5-C6 178°; C5-C6-N7-N8 -162°; C6-N7-N8-H23 -32°, 0.00
- 2: C1-O2-C3-O4 -1°; O2-C3-C5-C6 160°; C5-C6-N7-N8 87°; C6-N7-N8-H23 33°, 0.39
- 3: C1-O2-C3-O4 1°; O2-C3-C5-C6 156°; C5-C6-N7-N8 81°; C6-N7-N8-H23 86°, 1.19
- 4: C1-O2-C3-O4 6°; O2-C3-C5-C6 -7°; C5-C6-N7-N8 86°; C6-N7-N8-H23 -84°, 1.41
- 5: C1-O2-C3-O4 5°; O2-C3-C5-C6 -13°; C5-C6-N7-N8 80°; C6-N7-N8-H23 86°, 2.46

COC(=O)[C@H]1[C@@H](NN)[C@]1(C)C#CS(C)(=O)=O

- 1: C1-O2-C3-O4 1°; O2-C3-C5-C6 152°; C5-C6-N7-N8 148°; C6-N7-N8-H23 -33°; hydrogen bond N7-H···O4 2.13 Å, 0.00
- 2: C1-O2-C3-O4 0°; O2-C3-C5-C6 154°; C5-C6-N7-N8 -81°; C6-N7-N8-H23 91°; hydrogen bond N7-H···O4 2.25 Å, 0.12
- 3: C1-O2-C3-O4 1°; O2-C3-C5-C6 70°; C5-C6-N7-N8 162°; C6-N7-N8-H23 -83°, 1.73
- 4: C1-O2-C3-O4 -1°; O2-C3-C5-C6 -126°; C5-C6-N7-N8 -89°; C6-N7-N8-H23 -37°; hydrogen bond N8-H···O4 2.22 Å, 2.05